Isomers, computed (gas phase, 298.15 K)

C13H19N3O2 (±0.8 kcal/mol)

{"isomer": "CNc1ocnc1OCc1cccn1C(C)(C)C", "enthalpy_above_the_lowest_of_these_kcal_per_mol": 15.8}
{"isomer": "CNc1c(C)cccc1CCNC(=O)C/C=N\\O", "enthalpy_above_the_lowest_of_these_kcal_per_mol": 8.7}
{"isomer": "C[C@@H](c1ccc(CC[C@H](O)C(N)=O)nn1)C1CC1", "enthalpy_above_the_lowest_of_these_kcal_per_mol": 4.5}
{"isomer": "C=Cc1cc(CN[C@@H]2CC[C@H](C(N)=O)NC2)co1", "enthalpy_above_the_lowest_of_these_kcal_per_mol": 0.0}

C12H12N2O4 (±0.3 kcal/mol)

{"isomer": "C=C[C@@H](O/C=C/c1ccc([N+](=O)[O-])cc1)C(N)=O", "enthalpy_above_the_lowest_of_these_kcal_per_mol": 1.0}
{"isomer": "C=C[C@@H](O/C=C\\c1ccc([N+](=O)[O-])cc1)C(N)=O", "enthalpy_above_the_lowest_of_these_kcal_per_mol": 0.0}

C4H10SSi (±0.3 kcal/mol)

{"isomer": "CS[C@@H]1C[C@H]1[SiH3]", "enthalpy_above_the_lowest_of_these_kcal_per_mol": 35.5}
{"isomer": "[SiH3][C@@H]1CC[C@H]1S", "enthalpy_above_the_lowest_of_these_kcal_per_mol": 33.0}
{"isomer": "CSC/C=C/[SiH3]", "enthalpy_above_the_lowest_of_these_kcal_per_mol": 29.1}
{"isomer": "CCCC([SiH3])=S", "enthalpy_above_the_lowest_of_these_kcal_per_mol": 28.7}
{"isomer": "CS/C=C\\C[SiH3]", "enthalpy_above_the_lowest_of_these_kcal_per_mol": 27.8}
{"isomer": "CS/C(C)=C\\[SiH3]", "enthalpy_above_the_lowest_of_these_kcal_per_mol": 26.6}
{"isomer": "C[Si](C)(C)C=S", "enthalpy_above_the_lowest_of_these_kcal_per_mol": 1.8}
{"isomer": "C=C(C)C[SiH2]S", "enthalpy_above_the_lowest_of_these_kcal_per_mol": 0.0}

C9H9F3O3 (±0.2 kcal/mol)

{"isomer": "O=C(O)C[C@H]1C=C[C@H](OC(F)(F)F)C=C1", "enthalpy_above_the_lowest_of_these_kcal_per_mol": 0.0}
{"isomer": "O=C(O)C[C@H]1C=C[C@@H](OC(F)(F)F)C=C1", "enthalpy_above_the_lowest_of_these_kcal_per_mol": 0.0}

C7H13F2N (±0.2 kcal/mol)

{"isomer": "C[C@@H]1CNC[C@@H](C(F)F)C1", "enthalpy_above_the_lowest_of_these_kcal_per_mol": 0.1}
{"isomer": "C[C@@H]1CNC[C@H](C(F)F)C1", "enthalpy_above_the_lowest_of_these_kcal_per_mol": 0.0}

C12H14O2S (±0.7 kcal/mol)

{"isomer": "C[S@@](=O)[C@H]1C[C@@H]1/C=C\\Oc1ccccc1", "enthalpy_above_the_lowest_of_these_kcal_per_mol": 49.5}
{"isomer": "CC(=O)C/C=C\\c1cccc([S@@](C)=O)c1", "enthalpy_above_the_lowest_of_these_kcal_per_mol": 20.7}
{"isomer": "CSCOC(=O)c1cccc(C2CC2)c1", "enthalpy_above_the_lowest_of_these_kcal_per_mol": 7.4}
{"isomer": "CSc1cc(OC(C)=O)cc(C2CC2)c1", "enthalpy_above_the_lowest_of_these_kcal_per_mol": 6.8}
{"isomer": "COC(=O)C/C=C/c1cccc(SC)c1", "enthalpy_above_the_lowest_of_these_kcal_per_mol": 0.1}
{"isomer": "CC(=O)CC(=S)OCCc1ccccc1", "enthalpy_above_the_lowest_of_these_kcal_per_mol": 0.0}

C14H16N2O (±0.3 kcal/mol)

{"isomer": "CC(=O)N[C@@H]1CC[C@@H](c2ccc(C#N)cc2)C1", "enthalpy_above_the_lowest_of_these_kcal_per_mol": 0.4}
{"isomer": "CC(=O)N[C@@H]1CC[C@H](c2ccc(C#N)cc2)C1", "enthalpy_above_the_lowest_of_these_kcal_per_mol": 0.0}

C6H13N3O (±0.5 kcal/mol)

{"isomer": "CC(=O)NN1CCNCC1", "enthalpy_above_the_lowest_of_these_kcal_per_mol": 34.4}
{"isomer": "CC(=O)NN1CC[C@@H](N)C1", "enthalpy_above_the_lowest_of_these_kcal_per_mol": 31.4}
{"isomer": "CC(=O)N[C@@H]1CCN(N)C1", "enthalpy_above_the_lowest_of_these_kcal_per_mol": 29.3}
{"isomer": "NCNC(=O)[C@@H](N)C1CC1", "enthalpy_above_the_lowest_of_these_kcal_per_mol": 24.2}
{"isomer": "NC(N)C(=O)NCC1CC1", "enthalpy_above_the_lowest_of_these_kcal_per_mol": 23.4}
{"isomer": "NCN1CC[C@@H](C(N)=O)C1", "enthalpy_above_the_lowest_of_these_kcal_per_mol": 8.9}
{"isomer": "CN1CCN(C(N)=O)CC1", "enthalpy_above_the_lowest_of_these_kcal_per_mol": 7.7}
{"isomer": "NC[C@@H]1CCN(C(N)=O)C1", "enthalpy_above_the_lowest_of_these_kcal_per_mol": 0.0}